Enthalpies of homolysis, computed (gas phase, 298.15 K, ±0.5 kcal/mol)

**N#CC#CCC1CC1**

| bond | radicals formed | enthalpy of homolysis (kcal/mol) |
| --- | --- | --- |
| C-H | N#CC#C[CH]C1CC1 + [H] | 84.5 |
| C-C | [CH2]C#CC#N + [CH]1CC1 | 86.6 |
| C-H | N#CC#CC[C]1CC1 + [H] | 107.3 |
| C-H | N#CC#CCC1[CH]C1 + [H] | 109.1 |
| C-C | [C]#CC#N + [CH2]C1CC1 | 126.7 |
| C-C | [C]#N + [C]#CCC1CC1 | 153.8 |

**N#CC#CCC1CCC1**

| bond | radicals formed | enthalpy of homolysis (kcal/mol) |
| --- | --- | --- |
| C-C | [CH2]C#CC#N + [CH]1CCC1 | 79.3 |
| C-H | N#CC#C[CH]C1CCC1 + [H] | 86.9 |
| C-H | N#CC#CC[C]1CCC1 + [H] | 99.5 |
| C-H | N#CC#CCC1C[CH]C1 + [H] | 100.2 |
| C-H | N#CC#CCC1[CH]CC1 + [H] | 100.5 |
| C-C | [C]#CC#N + [CH2]C1CCC1 | 129.4 |
| C-C | [C]#N + [C]#CCC1CCC1 | 153.9 |